# Calculated proton affinities of COC(=O)C=C=CCO (isolated molecules, 298.15 K, from a machine-learned potential, ±0.02 eV)

| ion formed | atom | proton affinity (eV) |
| --- | --- | --- |
| COC(=[OH+])C=C=CCO | O | 9.144 |
| C[OH+]C(=O)C=C=CCO | O | 8.419 |